# Computed conformers (isolated molecules, atoms numbered as in the SMILES, hydrogens last, from a machine-learned potential, ±0.4 kJ/mol)

## CC#C[C@@H]1CC[C@H](CC(=O)O)C1

conformer  shape                                                   relative energy (kJ/mol)
1          C6-C7-C8-C9 173°; C7-C8-C9-O10 -7°; C8-C9-O11-H24 179°  0.00
2          C6-C7-C8-C9 65°; C7-C8-C9-O10 8°; C8-C9-O11-H24 -179°   0.69
3          C6-C7-C8-C9 68°; C7-C8-C9-O10 11°; C8-C9-O11-H24 -178°  2.43
4          C6-C7-C8-C9 176°; C7-C8-C9-O10 -8°; C8-C9-O11-H24 179°  2.48
5          C6-C7-C8-C9 68°; C7-C8-C9-O10 13°; C8-C9-O11-H24 -178°  2.54

## CC#C[C@@H]1CC[C@@H](CF)C1

conformer  shape             relative energy (kJ/mol)
1          C6-C7-C8-F9 57°   0.00
2          C6-C7-C8-F9 57°   0.01
3          C6-C7-C8-F9 -64°  5.73

## CC#C[C@@H]1CC[C@H](CF)C1

conformer  shape             relative energy (kJ/mol)
1          C6-C7-C8-F9 177°  0.00
2          C6-C7-C8-F9 64°   4.50
3          C6-C7-C8-F9 64°   4.56
4          C6-C7-C8-F9 180°  4.92

## CC#C[C@@H]1CC[C@@H]([SiH3])C1

conformer  shape                    relative energy (kJ/mol)
1          differs in other angles  0.00
2          differs in other angles  2.04

## CC#C[C@@H]1CC[C@@H](c2ccc(C)cc2)C1

conformer  shape              relative energy (kJ/mol)
1          C6-C7-C8-C9 54°    0.00
2          C6-C7-C8-C9 57°    0.02
3          C6-C7-C8-C9 -111°  0.50
4          C6-C7-C8-C9 6°     3.64
5          C6-C7-C8-C9 130°   4.11

## CC#C[C@@H]1CC[C@@H](c2ccc(F)cc2)C1

conformer  shape              relative energy (kJ/mol)
1          C6-C7-C8-C9 -129°  0.00
2          C6-C7-C8-C9 59°    0.15
3          C6-C7-C8-C9 68°    0.50
4          C6-C7-C8-C9 -123°  1.39
5          C6-C7-C8-C9 135°   3.56